# Computed conformers (isolated molecules, atoms numbered as in the SMILES, hydrogens last, ±0.4 kJ/mol)

## COc1cccc2cc(C(=O)O)[nH]c12

conformer,shape,relative energy (kJ/mol)
1,C1-O2-C3-C4 0°; C8-C9-C10-O11 179°; C9-C10-O12-H22 180°,0.0
2,C1-O2-C3-C4 0°; C8-C9-C10-O11 0°; C9-C10-O12-H22 -180°,4.9
3,C1-O2-C3-C4 0°; C8-C9-C10-O11 179°; C9-C10-O12-H22 0°,17.9

## COc1cccc2cc(C(C)C)[nH]c12

conformer,shape,relative energy (kJ/mol)
1,C1-O2-C3-C4 -1°; C8-C9-C10-C11 -115°,0.0
2,C1-O2-C3-C4 0°; C8-C9-C10-C11 114°,0.9

## COc1cccc2cc(CN)[nH]c12

conformer,shape,relative energy (kJ/mol)
1,C1-O2-C3-C4 -1°; C8-C9-C10-N11 142°; C9-C10-N11-H23 -69°,0.0
2,C1-O2-C3-C4 1°; C8-C9-C10-N11 103°; C9-C10-N11-H23 -55°,7.5

## COc1cccc2cc(Cc3ccccc3)[nH]c12

conformer,shape,relative energy (kJ/mol)
1,C1-O2-C3-C4 0°; C8-C9-C10-C11 132°; C9-C10-C11-C12 -58°,0.0
2,C1-O2-C3-C4 0°; C8-C9-C10-C11 -132°; C9-C10-C11-C12 -115°,0.1
3,C1-O2-C3-C4 0°; C8-C9-C10-C11 137°; C9-C10-C11-C12 114°,0.1
4,C1-O2-C3-C4 1°; C8-C9-C10-C11 122°; C9-C10-C11-C12 -43°,0.1
5,C1-O2-C3-C4 -1°; C8-C9-C10-C11 0°; C9-C10-C11-C12 86°,3.2